Deprotonation enthalpies (calculated, isolated molecules, 298.15 K, ±0.5 kcal/mol)

NCc1coc(F)n1:

ion formed: atom | deprotonation enthalpy (kcal/mol)
- [NH-]Cc1coc(F)n1: N | 390.0

NCc1coc(N)n1:

- [NH-]c1nc(CN)co1: N | 354.4
- [NH-]Cc1coc(N)n1: N | 393.5

NCc1coc(O)n1:

- NCc1coc([O-])n1: O | 331.1
- [NH-]Cc1coc(O)n1: N | 393.1

NCc1coc(S)n1:

- NCc1coc([S-])n1: S | 328.7
- [NH-]Cc1coc(S)n1: N | 391.7

NCc1nc(Br)co1:

- [NH-]Cc1nc(Br)co1: N | 384.1

NCc1nc(O)co1:

- NCc1nc([O-])co1: O | 348.0
- [NH-]Cc1nc(O)co1: N | 387.2

NCc1nc(S)co1:

- NCc1nc([S-])co1: S | 338.4
- [NH-]Cc1nc(S)co1: N | 385.6

NCc1ncco1:

- [NH-]Cc1ncco1: N | 389.5

Nc1coc(Br)n1:

- [NH-]c1coc(Br)n1: N | 362.6

Nc1coc(C2CC2)n1:

- [NH-]c1coc(C2CC2)n1: N | 371.3

Nc1coc(C=O)n1:

- [NH-]c1coc(C=O)n1: N | 357.5

Nc1coc(F)n1:

- [NH-]c1coc(F)n1: N | 363.6